Conformers, calculated (isolated molecules, atoms numbered as in the SMILES, hydrogens last, ±0.4 kJ/mol):

CC(C)[C@@H]1CC[C@H](N(C)C)C[C@@H]1F

conformer: shape, relative energy (kJ/mol)
1: C1-C2-C4-C5 178°; C6-C7-N8-C9 64°; C2 on C4 equatorial; N8 on C7 axial; F13 on C12 axial, 0.00
2: C1-C2-C4-C5 53°; C6-C7-N8-C9 67°; C2 on C4 equatorial; N8 on C7 axial; F13 on C12 axial, 4.51
3: C1-C2-C4-C5 -178°; C6-C7-N8-C9 59°, 10.45
4: C1-C2-C4-C5 172°; C6-C7-N8-C9 -52°; C2 on C4 equatorial; N8 on C7 axial; F13 on C12 axial, 11.82
5: C1-C2-C4-C5 -161°; C6-C7-N8-C9 77°, 14.56

CC(C)[C@@H]1CC[C@@H](N)[C@H](CN)C1

1: C1-C2-C4-C5 179°; C6-C7-N8-H26 -52°; C7-C9-C10-N11 -51°; C9-C10-N11-H31 -165°; C2 on C4 equatorial; N8 on C7 equatorial; C10 on C9 equatorial, 0.00
2: C1-C2-C4-C5 67°; C6-C7-N8-H26 -52°; C7-C9-C10-N11 -52°; C9-C10-N11-H31 -164°; C2 on C4 equatorial; N8 on C7 equatorial; C10 on C9 equatorial, 0.33
3: C1-C2-C4-C5 67°; C6-C7-N8-H26 -57°; C7-C9-C10-N11 75°; C9-C10-N11-H31 -52°; C2 on C4 equatorial; N8 on C7 equatorial; C10 on C9 equatorial; hydrogen bond N11-H···N8 2.25 Å, 2.68
4: C1-C2-C4-C5 180°; C6-C7-N8-H26 166°; C7-C9-C10-N11 68°; C9-C10-N11-H31 -180°; C2 on C4 equatorial; N8 on C7 equatorial; C10 on C9 equatorial; hydrogen bond N8-H···N11 2.17 Å, 3.33
5: C1-C2-C4-C5 -168°; C6-C7-N8-H26 -54°; C7-C9-C10-N11 -61°; C9-C10-N11-H31 57°; C2 on C4 equatorial; N8 on C7 equatorial; C10 on C9 equatorial, 4.74